Calculated conformers (gas phase, atoms numbered as in the SMILES, hydrogens last, machine-learned potential, ±0.1 kcal/mol)

C[C@H](c1ccccc1)c1cc(C(F)F)nnn1:

| conformer | shape | energy above the lowest (kcal/mol) |
| --- | --- | --- |
| 1 | C1-C2-C3-C4 -19°; C1-C2-C9-C10 98°; C10-C11-C12-F13 39° | 0.00 |
| 2 | C1-C2-C3-C4 -65°; C1-C2-C9-C10 -149°; C10-C11-C12-F13 73° | 0.09 |
| 3 | C1-C2-C3-C4 -19°; C1-C2-C9-C10 83°; C10-C11-C12-F13 36° | 0.17 |
| 4 | C1-C2-C3-C4 -68°; C1-C2-C9-C10 -167°; C10-C11-C12-F13 -44° | 0.25 |

C[C@H](c1ccccc1)c1cc(SC(F)F)nnc1B(O)O:

| conformer | shape | energy above the lowest (kcal/mol) |
| --- | --- | --- |
| 1 | C1-C2-C3-C4 -171°; C1-C2-C9-C10 -108°; C10-C11-S12-C13 178°; C11-S12-C13-F14 -81°; N17-C18-B19-O20 -7°; hydrogen bond O20-H···N17 2.09 Å | 0.00 |
| 2 | C1-C2-C3-C4 -83°; C1-C2-C9-C10 21°; C10-C11-S12-C13 -53°; C11-S12-C13-F14 -68°; N17-C18-B19-O20 -172°; hydrogen bond O21-H···N17 2.13 Å | 1.48 |
| 3 | C1-C2-C3-C4 13°; C1-C2-C9-C10 -106°; C10-C11-S12-C13 2°; C11-S12-C13-F14 59°; N17-C18-B19-O20 -9°; hydrogen bond O20-H···N17 2.09 Å | 1.74 |
| 4 | C1-C2-C3-C4 -3°; C1-C2-C9-C10 -95°; C10-C11-S12-C13 0°; C11-S12-C13-F14 -60°; N17-C18-B19-O20 -70° | 8.36 |
| 5 | C1-C2-C3-C4 94°; C1-C2-C9-C10 2°; C10-C11-S12-C13 -61°; C11-S12-C13-F14 169°; N17-C18-B19-O20 -123° | 9.77 |

C[C@H](c1ccccc1)c1ccc(S(=O)(=O)c2cnsn2)c(C#N)n1:

| conformer | shape | energy above the lowest (kcal/mol) |
| --- | --- | --- |
| 1 | C1-C2-C3-C4 -60°; C1-C2-C9-C10 -140°; C11-C12-S13-O14 134°; C12-S13-C16-C17 -113° | 0.00 |
| 2 | C1-C2-C3-C4 -66°; C1-C2-C9-C10 -144°; C11-C12-S13-O14 2°; C12-S13-C16-C17 117° | 0.04 |
| 3 | C1-C2-C3-C4 -61°; C1-C2-C9-C10 -139°; C11-C12-S13-O14 -130°; C12-S13-C16-C17 117° | 0.05 |
| 4 | C1-C2-C3-C4 113°; C1-C2-C9-C10 -157°; C11-C12-S13-O14 1°; C12-S13-C16-C17 -113° | 0.08 |

C[C@H](c1ccccc1)c1cccc2ccnc(CCO)c12:

| conformer | shape | energy above the lowest (kcal/mol) |
| --- | --- | --- |
| 1 | C1-C2-C3-C4 -104°; C1-C2-C9-C10 31°; N16-C17-C18-C19 15°; C17-C18-C19-O20 -69°; C18-C19-O20-H40 63°; hydrogen bond O20-H···N16 2.04 Å | 0.00 |
| 2 | C1-C2-C3-C4 -102°; C1-C2-C9-C10 32°; N16-C17-C18-C19 16°; C17-C18-C19-O20 -70°; C18-C19-O20-H40 63°; hydrogen bond O20-H···N16 2.06 Å | 0.01 |
| 3 | C1-C2-C3-C4 167°; C1-C2-C9-C10 82°; N16-C17-C18-C19 -14°; C17-C18-C19-O20 70°; C18-C19-O20-H40 -64°; hydrogen bond O20-H···N16 2.05 Å | 0.76 |
| 4 | C1-C2-C3-C4 170°; C1-C2-C9-C10 80°; N16-C17-C18-C19 75°; C17-C18-C19-O20 -66°; C18-C19-O20-H40 28°; hydrogen bond O20-H···N16 2.04 Å | 2.11 |
| 5 | C1-C2-C3-C4 -105°; C1-C2-C9-C10 29°; N16-C17-C18-C19 -73°; C17-C18-C19-O20 -67°; C18-C19-O20-H40 168° | 3.16 |

CC(c1ccccc1)c1ccccc1:

| conformer | shape | energy above the lowest (kcal/mol) |
| --- | --- | --- |
| 1 | C1-C2-C3-C4 -15°; C1-C2-C9-C10 -105° | 0.00 |
| 2 | C1-C2-C3-C4 161°; C1-C2-C9-C10 -86° | 0.04 |

C[C@H](c1ccccc1)c1ccccc1C(=O)O:

| conformer | shape | energy above the lowest (kcal/mol) |
| --- | --- | --- |
| 1 | C1-C2-C3-C4 -12°; C1-C2-C9-C10 87°; C13-C14-C15-O16 -158°; C14-C15-O17-H31 -178° | 0.00 |
| 2 | C1-C2-C3-C4 100°; C1-C2-C9-C10 15°; C13-C14-C15-O16 -151°; C14-C15-O17-H31 -178° | 0.08 |
| 3 | C1-C2-C3-C4 -89°; C1-C2-C9-C10 8°; C13-C14-C15-O16 32°; C14-C15-O17-H31 -180° | 1.28 |
| 4 | C1-C2-C3-C4 -11°; C1-C2-C9-C10 82°; C13-C14-C15-O16 29°; C14-C15-O17-H31 178° | 1.41 |